Conformers, calculated (isolated molecules, atoms numbered as in the SMILES, hydrogens last, from a machine-learned potential, ±0.4 kJ/mol)

CCOC[P@](C)[C@H]1C[C@@H]1Cl

{"conformer": "1", "shape": "C1-C2-O3-C4 180°; C2-O3-C4-P5 178°; O3-C4-P5-C6 49°; C4-P5-C7-C8 -163°", "energy_above_the_lowest_kj_per_mol": 0.0}
{"conformer": "2", "shape": "C1-C2-O3-C4 -176°; C2-O3-C4-P5 121°; O3-C4-P5-C6 51°; C4-P5-C7-C8 -160°", "energy_above_the_lowest_kj_per_mol": 4.1}
{"conformer": "3", "shape": "C1-C2-O3-C4 74°; C2-O3-C4-P5 172°; O3-C4-P5-C6 50°; C4-P5-C7-C8 -164°", "energy_above_the_lowest_kj_per_mol": 5.0}
{"conformer": "4", "shape": "C1-C2-O3-C4 -179°; C2-O3-C4-P5 -177°; O3-C4-P5-C6 -72°; C4-P5-C7-C8 -163°", "energy_above_the_lowest_kj_per_mol": 6.8}
{"conformer": "5", "shape": "C1-C2-O3-C4 179°; C2-O3-C4-P5 -78°; O3-C4-P5-C6 -73°; C4-P5-C7-C8 -166°", "energy_above_the_lowest_kj_per_mol": 7.2}

CCOC[P@](C)[C@H]1CCCCSC1

{"conformer": "1", "shape": "C1-C2-O3-C4 -76°; C2-O3-C4-P5 -176°; O3-C4-P5-C6 55°; C4-P5-C7-C8 179°", "energy_above_the_lowest_kj_per_mol": 0.0}
{"conformer": "2", "shape": "C1-C2-O3-C4 -180°; C2-O3-C4-P5 178°; O3-C4-P5-C6 -173°; C4-P5-C7-C8 173°", "energy_above_the_lowest_kj_per_mol": 3.9}
{"conformer": "3", "shape": "C1-C2-O3-C4 -179°; C2-O3-C4-P5 173°; O3-C4-P5-C6 53°; C4-P5-C7-C8 163°", "energy_above_the_lowest_kj_per_mol": 4.9}
{"conformer": "4", "shape": "C1-C2-O3-C4 -178°; C2-O3-C4-P5 177°; O3-C4-P5-C6 53°; C4-P5-C7-C8 162°", "energy_above_the_lowest_kj_per_mol": 6.1}
{"conformer": "5", "shape": "C1-C2-O3-C4 82°; C2-O3-C4-P5 78°; O3-C4-P5-C6 -176°; C4-P5-C7-C8 170°", "energy_above_the_lowest_kj_per_mol": 8.8}

CCOC[P@](C)[C@@H]1CCCCSC1

{"conformer": "1", "shape": "C1-C2-O3-C4 -79°; C2-O3-C4-P5 176°; O3-C4-P5-C6 53°; C4-P5-C7-C8 -70°", "energy_above_the_lowest_kj_per_mol": 0.0}
{"conformer": "2", "shape": "C1-C2-O3-C4 -178°; C2-O3-C4-P5 74°; O3-C4-P5-C6 -174°; C4-P5-C7-C8 -71°", "energy_above_the_lowest_kj_per_mol": 0.7}
{"conformer": "3", "shape": "C1-C2-O3-C4 -179°; C2-O3-C4-P5 -179°; O3-C4-P5-C6 52°; C4-P5-C7-C8 -158°", "energy_above_the_lowest_kj_per_mol": 1.1}
{"conformer": "4", "shape": "C1-C2-O3-C4 -179°; C2-O3-C4-P5 -179°; O3-C4-P5-C6 56°; C4-P5-C7-C8 -59°", "energy_above_the_lowest_kj_per_mol": 1.1}
{"conformer": "5", "shape": "C1-C2-O3-C4 -178°; C2-O3-C4-P5 177°; O3-C4-P5-C6 47°; C4-P5-C7-C8 -167°", "energy_above_the_lowest_kj_per_mol": 6.1}

CCOC[P@](C)[C@@H]1Nc2n[nH]c(N)c2O1

{"conformer": "1", "shape": "C1-C2-O3-C4 -180°; C2-O3-C4-P5 175°; O3-C4-P5-C6 46°; C4-P5-C7-N8 -77°; N11-C12-N13-H29 142°", "energy_above_the_lowest_kj_per_mol": 0.0}
{"conformer": "2", "shape": "C1-C2-O3-C4 -180°; C2-O3-C4-P5 180°; O3-C4-P5-C6 174°; C4-P5-C7-N8 -70°; N11-C12-N13-H29 160°; hydrogen bond N8-H···O3 2.14 Å", "energy_above_the_lowest_kj_per_mol": 4.4}
{"conformer": "3", "shape": "C1-C2-O3-C4 179°; C2-O3-C4-P5 -78°; O3-C4-P5-C6 -80°; C4-P5-C7-N8 169°; N11-C12-N13-H29 161°", "energy_above_the_lowest_kj_per_mol": 10.5}
{"conformer": "4", "shape": "C1-C2-O3-C4 80°; C2-O3-C4-P5 -170°; O3-C4-P5-C6 171°; C4-P5-C7-N8 170°; N11-C12-N13-H29 -81°", "energy_above_the_lowest_kj_per_mol": 12.6}
{"conformer": "5", "shape": "C1-C2-O3-C4 -180°; C2-O3-C4-P5 179°; O3-C4-P5-C6 45°; C4-P5-C7-N8 -167°; N11-C12-N13-H29 -164°", "energy_above_the_lowest_kj_per_mol": 12.7}

CCOC[P@](C)[C@H]1OCC[C@@H]1S(=O)(=O)[C@@H]1NC[C@H](P(C)C)CS1

{"conformer": "1", "shape": "C1-C2-O3-C4 -69°; C2-O3-C4-P5 -174°; O3-C4-P5-C6 -178°; C4-P5-C7-O8 170°; C10-C11-S12-O13 -152°; S12 on C15 axial; P19 on C18 equatorial", "energy_above_the_lowest_kj_per_mol": 0.0}
{"conformer": "2", "shape": "C1-C2-O3-C4 177°; C2-O3-C4-P5 -79°; O3-C4-P5-C6 -77°; C4-P5-C7-O8 51°; C10-C11-S12-O13 -156°; S12 on C15 axial; P19 on C18 equatorial", "energy_above_the_lowest_kj_per_mol": 10.5}
{"conformer": "3", "shape": "C1-C2-O3-C4 179°; C2-O3-C4-P5 -176°; O3-C4-P5-C6 175°; C4-P5-C7-O8 57°; C10-C11-S12-O13 68°", "energy_above_the_lowest_kj_per_mol": 13.1}
{"conformer": "4", "shape": "C1-C2-O3-C4 67°; C2-O3-C4-P5 160°; O3-C4-P5-C6 -176°; C4-P5-C7-O8 167°; C10-C11-S12-O13 -18°; hydrogen bond N16-H···O3 2.08 Å", "energy_above_the_lowest_kj_per_mol": 15.8}
{"conformer": "5", "shape": "C1-C2-O3-C4 -75°; C2-O3-C4-P5 -177°; O3-C4-P5-C6 -174°; C4-P5-C7-O8 162°; C10-C11-S12-O13 -19°; hydrogen bond N16-H···O3 2.16 Å", "energy_above_the_lowest_kj_per_mol": 20.3}

CCOC[P@](C)/C=C/c1ccccn1

{"conformer": "1", "shape": "C1-C2-O3-C4 179°; C2-O3-C4-P5 176°; O3-C4-P5-C6 49°; C4-P5-C7-C8 -132°; C7-C8-C9-C10 179°", "energy_above_the_lowest_kj_per_mol": 0.0}
{"conformer": "2", "shape": "C1-C2-O3-C4 179°; C2-O3-C4-P5 176°; O3-C4-P5-C6 51°; C4-P5-C7-C8 -128°; C7-C8-C9-C10 1°", "energy_above_the_lowest_kj_per_mol": 1.6}
{"conformer": "3", "shape": "C1-C2-O3-C4 180°; C2-O3-C4-P5 -78°; O3-C4-P5-C6 -70°; C4-P5-C7-C8 -120°; C7-C8-C9-C10 -180°", "energy_above_the_lowest_kj_per_mol": 4.0}
{"conformer": "4", "shape": "C1-C2-O3-C4 -180°; C2-O3-C4-P5 -177°; O3-C4-P5-C6 -70°; C4-P5-C7-C8 -124°; C7-C8-C9-C10 179°", "energy_above_the_lowest_kj_per_mol": 4.1}